**Enthalpies of isomers of C8H7N5O2S, computed (gas phase, 298.15 K, from a machine-learned potential, ±0.3 kcal/mol)**

{"isomer": "C=C/C=C/c1nc(C#N)nnc1S(N)(=O)=O", "enthalpy_above_the_lowest_of_these_kcal_per_mol": 0.0}
{"isomer": "C=C/C=C\\c1nc(C#N)nnc1S(N)(=O)=O", "enthalpy_above_the_lowest_of_these_kcal_per_mol": 3.1}